## Geometry (calculated, isolated molecules, Å, at the energy minimum)

43
C17H23NO2
C -0.62 -0.84 -3.04
H -0.12 -0.46 -5.62
H 2.72 -0.98 -2.05
H -2.35 -0.79 -0.02
H 2.11 -0.11 -4.73
H -1.27 1.33 0.36
H -2.18 -1.98 -2.16
C -1.85 -0.31 -0.87
C -0.38 0.89 3.81
H 0.06 -1.11 0.60
H -0.38 1.25 -1.14
H 1.95 0.92 -0.67
C 0.63 0.57 1.70
H 0.58 -2.08 -5.84
H -1.18 0.04 -3.40
H -2.62 0.28 -1.39
C 1.50 -0.88 -4.25
C 1.67 -0.12 -0.44
H 2.47 -0.50 0.20
C -0.32 2.27 3.96
O -0.39 0.29 2.56
H -0.58 2.41 7.34
C 0.38 -0.09 0.37
H -0.34 3.88 5.37
O 1.57 1.27 1.99
C 0.32 -1.32 -5.10
H 0.91 0.69 -2.88
H -1.49 -2.07 -4.44
C 0.87 -0.40 -2.92
C -0.59 0.60 6.18
C -0.53 1.98 6.35
C 1.68 -0.94 -1.73
N -0.57 -1.87 -4.08
H -0.57 -1.02 4.75
H -0.68 -2.08 -1.29
C -0.79 0.64 -0.33
H -0.70 -0.04 7.04
H -0.21 2.90 3.09
C -0.52 0.05 4.91
C -0.39 2.81 5.24
C -1.33 -1.38 -1.81
H 2.14 -1.74 -4.06
H 1.40 -1.98 -1.53

Structure: O=C(Oc1ccccc1)[C@H]1CCC[C@@H]2NCC[C@@H]2CC1